Calculated bond dissociation enthalpies of CC(=O)OC1C=CC(C)C=C1 (gas phase, 298.15 K, ±0.02 eV)

| bond | radicals formed | bond dissociation enthalpy (eV) |
| --- | --- | --- |
| C-O | CC([O])=O + CC1C=C[CH]C=C1 | 2.830 |
| C-C | CC(=O)OC1C=C[CH]C=C1 + methyl radical, [CH3] | 2.848 |
| C-H | C[C]1C=CC(OC(C)=O)C=C1 + hydrogen atom, [H] | 3.231 |
| C-H | CC(=O)O[C]1C=CC(C)C=C1 + hydrogen atom, [H] | 3.373 |
| C-C | methyl radical, [CH3] + CC1C=CC(O[C]=O)C=C1 | 4.046 |
| C-H | [CH2]C(=O)OC1C=CC(C)C=C1 + hydrogen atom, [H] | 4.277 |
| C-O | acetyl radical, C[C]=O + CC1C=CC([O])C=C1 | 4.357 |
| C-H | [CH2]C1C=CC(OC(C)=O)C=C1 + hydrogen atom, [H] | 4.446 |
| C-H | CC(=O)OC1C=[C]C(C)C=C1 + hydrogen atom, [H] | 4.766 |
| C-H | CC(=O)OC1[C]=CC(C)C=C1 + hydrogen atom, [H] | 4.823 |